Calculated heats of reaction (isolated molecules, 298.15 K, from a machine-learned potential, ±0.03 eV):

{"reaction": "CC(=O)Nc1ccncc1N + nitric acid, O[N+](=O)[O-] = CC(=O)Nc1cc([N+](=O)[O-])ncc1N + water, O", "type": "nitration of the aromatic ring with nitric acid", "reaction_enthalpy_ev": -1.315}
{"reaction": "CC(=O)Nc1ccncc1N + nitric acid, O[N+](=O)[O-] = CC(=O)Nc1ccnc([N+](=O)[O-])c1N + water, O", "type": "nitration of the aromatic ring with nitric acid", "reaction_enthalpy_ev": -1.256}
{"reaction": "CC(=O)Nc1ccncc1N(C)C + chlorine, ClCl = CC(=O)Nc1ccncc1N(C)CCl + hydrogen chloride, Cl", "type": "chlorination of a saturated carbon", "reaction_enthalpy_ev": -1.390}
{"reaction": "CC(=O)Nc1ccncc1N(C)C + water, O = acetic acid, CC(=O)O + CN(C)c1cnccc1N", "type": "hydrolysis of the C(=O)-N bond", "reaction_enthalpy_ev": 0.028}